**Proton affinities (calculated, isolated molecules, 298.15 K, ±0.5 kcal/mol)**

**C=CC(CO)OC=CCN**

ion formed	atom	proton affinity (kcal/mol)
C=CC(CO)OC=CC[NH3+]	N	232.1

**C=CC(COC)OC=CCl**

ion formed	atom	proton affinity (kcal/mol)
C=CC(C[OH+]C)OC=CCl	O	201.4
C=CC(COC)[OH+]C=CCl	O	200.2